# Calculated effects of one substituent (gas phase, 298.15 K, ±2 kJ/mol)

## Bond dissociation enthalpy

{"substituent": "acetyl", "molecule": "CC(=O)C1CCN(C(C)=O)C(=O)C1", "product": "CC(=O)C1[CH]CN(C(C)=O)C(=O)C1 + [H]", "bond_dissociation_enthalpy_kj_per_mol": 411}
{"substituent": "methylsulfonyl", "molecule": "CC(=O)C1CCN(S(C)(=O)=O)C(=O)C1", "product": "CC(=O)C1[CH]CN(S(C)(=O)=O)C(=O)C1 + [H]", "bond_dissociation_enthalpy_kj_per_mol": 412}
{"substituent": "methoxycarbonyl", "molecule": "COC(=O)N1CCC(C(C)=O)CC1=O", "product": "COC(=O)N1C[CH]C(C(C)=O)CC1=O + [H]", "bond_dissociation_enthalpy_kj_per_mol": 413}
{"substituent": "tert-butyl", "molecule": "CC(=O)C1CCN(C(C)(C)C)C(=O)C1", "product": "CC(=O)C1[CH]CN(C(C)(C)C)C(=O)C1 + [H]", "bond_dissociation_enthalpy_kj_per_mol": 414}
{"substituent": "benzyl", "molecule": "CC(=O)C1CCN(Cc2ccccc2)C(=O)C1", "product": "CC(=O)C1[CH]CN(Cc2ccccc2)C(=O)C1 + [H]", "bond_dissociation_enthalpy_kj_per_mol": 415}
{"substituent": "isopropyl", "molecule": "CC(=O)C1CCN(C(C)C)C(=O)C1", "product": "CC(=O)C1[CH]CN(C(C)C)C(=O)C1 + [H]", "bond_dissociation_enthalpy_kj_per_mol": 415}
{"substituent": "cyano", "molecule": "CC(=O)C1CCN(C#N)C(=O)C1", "product": "CC(=O)C1[CH]CN(C#N)C(=O)C1 + [H]", "bond_dissociation_enthalpy_kj_per_mol": 416}
{"substituent": "methylthio", "molecule": "CSN1CCC(C(C)=O)CC1=O", "product": "CSN1C[CH]C(C(C)=O)CC1=O + [H]", "bond_dissociation_enthalpy_kj_per_mol": 417}
{"substituent": "ethynyl", "molecule": "C#CN1CCC(C(C)=O)CC1=O", "product": "C#CN1C[CH]C(C(C)=O)CC1=O + [H]", "bond_dissociation_enthalpy_kj_per_mol": 417}
{"substituent": "methyl", "molecule": "CC(=O)C1CCN(C)C(=O)C1", "product": "CC(=O)C1[CH]CN(C)C(=O)C1 + [H]", "bond_dissociation_enthalpy_kj_per_mol": 418}
{"substituent": "aminomethyl", "molecule": "CC(=O)C1CCN(CN)C(=O)C1", "product": "CC(=O)C1[CH]CN(CN)C(=O)C1 + [H]", "bond_dissociation_enthalpy_kj_per_mol": 419}
{"substituent": "H", "molecule": "CC(=O)C1CCNC(=O)C1", "product": "CC(=O)C1[CH]CNC(=O)C1 + [H]", "bond_dissociation_enthalpy_kj_per_mol": 419}
{"substituent": "methoxy", "molecule": "CON1CCC(C(C)=O)CC1=O", "product": "CON1C[CH]C(C(C)=O)CC1=O + [H]", "bond_dissociation_enthalpy_kj_per_mol": 419}
{"substituent": "formyl", "molecule": "CC(=O)C1CCN(C=O)C(=O)C1", "product": "CC(=O)C1[CH]CN(C=O)C(=O)C1 + [H]", "bond_dissociation_enthalpy_kj_per_mol": 419}
{"substituent": "amino", "molecule": "CC(=O)C1CCN(N)C(=O)C1", "product": "CC(=O)C1[CH]CN(N)C(=O)C1 + [H]", "bond_dissociation_enthalpy_kj_per_mol": 419}
{"substituent": "hydroxymethyl", "molecule": "CC(=O)C1CCN(CO)C(=O)C1", "product": "CC(=O)C1[CH]CN(CO)C(=O)C1 + [H]", "bond_dissociation_enthalpy_kj_per_mol": 420}
{"substituent": "bromo", "molecule": "CC(=O)C1CCN(Br)C(=O)C1", "product": "CC(=O)C1[CH]CN(Br)C(=O)C1 + [H]", "bond_dissociation_enthalpy_kj_per_mol": 420}
{"substituent": "mercapto", "molecule": "CC(=O)C1CCN(S)C(=O)C1", "product": "CC(=O)C1[CH]CN(S)C(=O)C1 + [H]", "bond_dissociation_enthalpy_kj_per_mol": 421}
{"substituent": "acetoxy", "molecule": "CC(=O)ON1CCC(C(C)=O)CC1=O", "product": "CC(=O)ON1C[CH]C(C(C)=O)CC1=O + [H]", "bond_dissociation_enthalpy_kj_per_mol": 422}
{"substituent": "nitro", "molecule": "CC(=O)C1CCN([N+](=O)[O-])C(=O)C1", "product": "CC(=O)C1[CH]CN([N+](=O)[O-])C(=O)C1 + [H]", "bond_dissociation_enthalpy_kj_per_mol": 424}

## Deprotonation enthalpy

{"substituent": "nitro", "molecule": "O=[N+]([O-])C1CCN([N+](=O)[O-])CC1", "product": "O=[N+]([O-])[C-]1CCN([N+](=O)[O-])CC1", "deprotonation_enthalpy_kj_per_mol": 1443}
{"substituent": "formyl", "molecule": "O=CC1CCN([N+](=O)[O-])CC1", "product": "O=C[C-]1CCN([N+](=O)[O-])CC1", "deprotonation_enthalpy_kj_per_mol": 1466}
{"substituent": "acetyl", "molecule": "CC(=O)C1CCN([N+](=O)[O-])CC1", "product": "CC(=O)[C-]1CCN([N+](=O)[O-])CC1", "deprotonation_enthalpy_kj_per_mol": 1485}
{"substituent": "methylsulfonyl", "molecule": "CS(=O)(=O)C1CCN([N+](=O)[O-])CC1", "product": "CS(=O)(=O)[C-]1CCN([N+](=O)[O-])CC1", "deprotonation_enthalpy_kj_per_mol": 1488}
{"substituent": "carboxy", "molecule": "O=C(O)C1CCN([N+](=O)[O-])CC1", "product": "O=C(O)[C-]1CCN([N+](=O)[O-])CC1", "deprotonation_enthalpy_kj_per_mol": 1489}
{"substituent": "methoxycarbonyl", "molecule": "COC(=O)C1CCN([N+](=O)[O-])CC1", "product": "COC(=O)[C-]1CCN([N+](=O)[O-])CC1", "deprotonation_enthalpy_kj_per_mol": 1501}
{"substituent": "cyano", "molecule": "N#CC1CCN([N+](=O)[O-])CC1", "product": "N#C[C-]1CCN([N+](=O)[O-])CC1", "deprotonation_enthalpy_kj_per_mol": 1513}
{"substituent": "carbamoyl", "molecule": "NC(=O)C1CCN([N+](=O)[O-])CC1", "product": "NC(=O)[C-]1CCN([N+](=O)[O-])CC1", "deprotonation_enthalpy_kj_per_mol": 1517}

{"substituent": "cyano", "molecule": "N#CN1CCC(C(=O)O)CC1", "product": "N#CN1CC[C-](C(=O)O)CC1", "deprotonation_enthalpy_kj_per_mol": 1488}
{"substituent": "nitro", "molecule": "O=C(O)C1CCN([N+](=O)[O-])CC1", "product": "O=C(O)[C-]1CCN([N+](=O)[O-])CC1", "deprotonation_enthalpy_kj_per_mol": 1489}
{"substituent": "methylsulfonyl", "molecule": "CS(=O)(=O)N1CCC(C(=O)O)CC1", "product": "CS(=O)(=O)N1CC[C-](C(=O)O)CC1", "deprotonation_enthalpy_kj_per_mol": 1495}
{"substituent": "acetamido", "molecule": "CC(=O)NN1CCC(C(=O)O)CC1", "product": "CC(=O)NN1CC[C-](C(=O)O)CC1", "deprotonation_enthalpy_kj_per_mol": 1500}
{"substituent": "formyl", "molecule": "O=CN1CCC(C(=O)O)CC1", "product": "O=CN1CC[C-](C(=O)O)CC1", "deprotonation_enthalpy_kj_per_mol": 1501}
{"substituent": "acetoxy", "molecule": "CC(=O)ON1CCC(C(=O)O)CC1", "product": "CC(=O)ON1CC[C-](C(=O)O)CC1", "deprotonation_enthalpy_kj_per_mol": 1504}
{"substituent": "carboxy", "molecule": "O=C(O)C1CCN(C(=O)O)CC1", "product": "O=C(O)[C-]1CCN(C(=O)O)CC1", "deprotonation_enthalpy_kj_per_mol": 1508}
{"substituent": "acetyl", "molecule": "CC(=O)N1CCC(C(=O)O)CC1", "product": "CC(=O)N1CC[C-](C(=O)O)CC1", "deprotonation_enthalpy_kj_per_mol": 1508}
{"substituent": "bromo", "molecule": "O=C(O)C1CCN(Br)CC1", "product": "O=C(O)[C-]1CCN(Br)CC1", "deprotonation_enthalpy_kj_per_mol": 1509}
{"substituent": "ethynyl", "molecule": "C#CN1CCC(C(=O)O)CC1", "product": "C#CN1CC[C-](C(=O)O)CC1", "deprotonation_enthalpy_kj_per_mol": 1513}
{"substituent": "methoxycarbonyl", "molecule": "COC(=O)N1CCC(C(=O)O)CC1", "product": "COC(=O)N1CC[C-](C(=O)O)CC1", "deprotonation_enthalpy_kj_per_mol": 1513}
{"substituent": "mercapto", "molecule": "O=C(O)C1CCN(S)CC1", "product": "O=C(O)[C-]1CCN(S)CC1", "deprotonation_enthalpy_kj_per_mol": 1517}
{"substituent": "vinyl", "molecule": "C=CN1CCC(C(=O)O)CC1", "product": "C=CN1CC[C-](C(=O)O)CC1", "deprotonation_enthalpy_kj_per_mol": 1520}
{"substituent": "methoxy", "molecule": "CON1CCC(C(=O)O)CC1", "product": "CON1CC[C-](C(=O)O)CC1", "deprotonation_enthalpy_kj_per_mol": 1524}
{"substituent": "hydroxymethyl", "molecule": "O=C(O)C1CCN(CO)CC1", "product": "O=C(O)[C-]1CCN(CO)CC1", "deprotonation_enthalpy_kj_per_mol": 1525}
{"substituent": "hydroxy", "molecule": "O=C(O)C1CCN(O)CC1", "product": "O=C(O)[C-]1CCN(O)CC1", "deprotonation_enthalpy_kj_per_mol": 1526}
{"substituent": "amino", "molecule": "NN1CCC(C(=O)O)CC1", "product": "NN1CC[C-](C(=O)O)CC1", "deprotonation_enthalpy_kj_per_mol": 1529}
{"substituent": "dimethylamino", "molecule": "CN(C)N1CCC(C(=O)O)CC1", "product": "CN(C)N1CC[C-](C(=O)O)CC1", "deprotonation_enthalpy_kj_per_mol": 1533}
{"substituent": "methyl", "molecule": "CN1CCC(C(=O)O)CC1", "product": "CN1CC[C-](C(=O)O)CC1", "deprotonation_enthalpy_kj_per_mol": 1535}
{"substituent": "isopropyl", "molecule": "CC(C)N1CCC(C(=O)O)CC1", "product": "CC(C)N1CC[C-](C(=O)O)CC1", "deprotonation_enthalpy_kj_per_mol": 1537}